## Computed geometry (isolated molecules, Å, at the energy minimum)

23
C7H13NOS
H 0.9828 1.7656 0.6509
H 2.1417 -0.3971 2.2892
H -1.0678 0.4051 2.4328
H -1.3741 1.4285 1.0288
N -0.4995 -0.2751 -0.8346
H -1.7705 1.2910 -3.3699
C -0.7094 0.6713 1.4368
C 0.5514 -1.3127 1.1056
C -0.6804 -0.5901 0.5726
H 1.0037 1.6569 2.3993
H -1.5445 -0.4326 -3.6444
S 2.7930 0.0199 0.0333
H -0.1505 0.5705 -3.2178
H 0.2866 -1.7892 2.0506
C -1.5405 0.1398 -1.6001
C 1.5825 -0.2003 1.3786
C -1.2142 0.4159 -3.0476
H 3.3638 -1.1886 0.1129
O -2.6712 0.2487 -1.1540
C 0.7592 1.1086 1.4926
H -1.5955 -1.1702 0.6693
H 0.4309 -0.2818 -1.2178
H 0.9226 -2.0841 0.4328

Structure: CC(=O)N[C@@H]1CC[C@H](S)C1